## Enthalpies of isomers of C10H9F3OS, computed (gas phase, 298.15 K, ±0.2 kcal/mol)

isomer	relative enthalpy (kcal/mol)
O[C@H](S)/C=C/c1ccc(C(F)(F)F)cc1	0.0
O[C@H](S)/C=C\c1ccc(C(F)(F)F)cc1	2.4